Calculated molecules in contact (isolated molecules, best geometry found, against the relaxed molecules far apart, machine-learned potential, ±0.004 eV)

pair: energy gained on contact (eV)
- Cl with Br: 0.083
- C[C@@](N)(O)F with c1ccccc1: 0.197
- CS with N#Cc1ccccc1: 0.185
- CO[SiH2][S@@](C)=O with c1ccncc1: 0.364